**Calculated conformers of CNc1nnccc1CCO (isolated molecules, atoms numbered as in the SMILES, hydrogens last, ±0.1 kcal/mol)**

conformer  shape                                                                                                        energy above the lowest (kcal/mol)
1          C1-N2-C3-N4 -8°; C7-C8-C9-C10 98°; C8-C9-C10-O11 70°; C9-C10-O11-H22 -171°; hydrogen bond N2-H···O11 2.03 Å  0.00
2          C1-N2-C3-N4 -8°; C7-C8-C9-C10 108°; C8-C9-C10-O11 81°; C9-C10-O11-H22 83°; hydrogen bond N2-H···O11 1.97 Å   1.40
3          C1-N2-C3-N4 12°; C7-C8-C9-C10 102°; C8-C9-C10-O11 175°; C9-C10-O11-H22 179°                                  2.01
4          C1-N2-C3-N4 11°; C7-C8-C9-C10 2°; C8-C9-C10-O11 180°; C9-C10-O11-H22 -179°                                   2.60
5          C1-N2-C3-N4 11°; C7-C8-C9-C10 6°; C8-C9-C10-O11 -65°; C9-C10-O11-H22 -66°                                    2.69